# Calculated proton affinities (gas phase, 298.15 K, ±2 kJ/mol)

## C#CC1CN(C)CCO1

ion formed: atom | proton affinity (kJ/mol)
C#CC1C[NH+](C)CCO1: N | 949
C#CC1CN(C)CC[OH+]1: O | 820

## CC(C)CC(=O)c1cccc(C(C)(C)C)c1

CC(C)CC(=[OH+])c1cccc(C(C)(C)C)c1: O | 882

## NC(=O)C(NC(=O)c1ccccc1)C(F)(F)F

NC(=O)C(NC(=[OH+])c1ccccc1)C(F)(F)F: O | 900

## NC(C(=O)O)c1ccc([N+](=O)[O-])cc1

[NH3+]C(C(=O)O)c1ccc([N+](=O)[O-])cc1: N | 883

## O=CC1COCCCN1

O=CC1COCCC[NH2+]1: N | 938
O=CC1C[OH+]CCCN1: O | 861

## CN(C)C1CCCC1C(C)(C)C

C[NH+](C)C1CCCC1C(C)(C)C: N | 992